# Calculated enthalpies of isomers of C14H19NO5S3 (isolated molecules, 298.15 K, ±0.014 eV)

| isomer | relative enthalpy (eV) |
| --- | --- |
| O=C[C@H]1C[C@@H](OC(=O)[C@]23NCSCC[C@@H]2SCS3)C[C@H]1C(=O)O | 0.000 |
| O=C[C@H]1C[C@@H](OC(=O)[C@]23NCSCC[C@H]2SCS3)C[C@@H]1C(=O)O | 0.034 |
| O=C[C@H]1C[C@H](OC(=O)[C@]23NCSCC[C@@H]2SCS3)C[C@H]1C(=O)O | 0.090 |
| O=C[C@H]1C[C@H](OC(=O)[C@@]23NCSCC[C@@H]2SCS3)C[C@H]1C(=O)O | 0.099 |